Tautomeric equilibria (calculated, gas phase, 298.15 K, machine-learned potential, ±1.5 kJ/mol)

tautomer A,tautomer B,ΔH (A to B) (kJ/mol),ΔG (A to B) (kJ/mol)
NC(=O)C1=CCC1,N=C(O)C1=CCC1,41,47
CC1CC(C=NO)N1,CC1CC(CN=O)N1,66,64
Cc1nc(CN)c[nH]1,C=C1NC=C(CN)N1,110,114
Cc1nc(CN)c[nH]1,Cc1ncc(CN)[nH]1,-1,0